Enthalpies of isomers (calculated, isolated molecules, 298.15 K, machine-learned potential, ±0.9 kJ/mol)

C7H12F2O:

| isomer | enthalpy above the lowest of these (kJ/mol) |
| --- | --- |
| CC(C)(C)[C@@H]1[C@H](F)[C@]1(O)F | 14 |
| CC(C)(C)[C@@H]1[C@H](F)[C@@]1(O)F | 8 |
| CC(C)(C)[C@@H]1[C@@H](F)[C@@]1(O)F | 7 |
| CC(C)(C)[C@@H]1[C@@H](F)[C@]1(O)F | 0 |

C8H15BrN2O3:

| isomer | enthalpy above the lowest of these (kJ/mol) |
| --- | --- |
| CCO[C@@]1(C)CN[C@@H](CBr)[C@H]1[N+](=O)[O-] | 16 |
| CCO[C@@]1(C)CN[C@H](CBr)[C@@H]1[N+](=O)[O-] | 10 |
| CCO[C@@]1(C)CN[C@H](CBr)[C@H]1[N+](=O)[O-] | 7 |
| CCO[C@@]1(C)CN[C@@H](CBr)[C@@H]1[N+](=O)[O-] | 0 |